Computed bond lengths and angles (isolated molecules, atoms numbered as in the SMILES, hydrogens last)

CSc1cccc(CCC(F)(F)F)c1

bond: length (Å)
- C1-S2: 1.795
- S2-C3: 1.758
- C3:C4: 1.393
- C4:C5: 1.393
- C5:C6: 1.387
- C6:C7: 1.397
- C7-C8: 1.505
- C8-C9: 1.528
- C9-C10: 1.502
- C10-F11: 1.339
- C10-F12: 1.341
- C10-F13: 1.340
- C7:C14: 1.389
- C14:C3: 1.399
- C1-H15: 1.088
- C1-H16: 1.087
- C1-H17: 1.087
- C4-H18: 1.079
- C5-H19: 1.081
- C6-H20: 1.082
- C8-H21: 1.090
- C8-H22: 1.090
- C9-H23: 1.089
- C9-H24: 1.089
- C14-H25: 1.084

angle: value (degrees)
- C1-S2-C3: 102.8
- S2-C3-C4: 124.5
- S2-C3-C14: 116.2
- C4-C3-C14: 119.3
- C3-C4-C5: 119.6
- C4-C5-C6: 120.8
- C5-C6-C7: 120.0
- C6-C7-C8: 120.5
- C6-C7-C14: 119.1
- C8-C7-C14: 120.3
- C7-C8-C9: 110.8
- C8-C9-C10: 112.5
- C9-C10-F11: 111.5
- C9-C10-F12: 111.9

CSc1cccc(CCCO)c1

bond: length (Å)
- C1-S2: 1.795
- S2-C3: 1.759
- C3:C4: 1.393
- C4:C5: 1.393
- C5:C6: 1.386
- C6:C7: 1.398
- C7-C8: 1.504
- C8-C9: 1.532
- C9-C10: 1.512
- C10-O11: 1.424
- C7:C12: 1.389
- C12:C3: 1.399
- C1-H13: 1.087
- C1-H14: 1.087
- C1-H15: 1.088
- C4-H16: 1.079
- C5-H17: 1.081
- C6-H18: 1.083
- C8-H19: 1.089
- C8-H20: 1.091
- C9-H21: 1.092
- C9-H22: 1.091
- C10-H23: 1.094
- C10-H24: 1.093
- O11-H25: 0.958
- C12-H26: 1.084

angle: value (degrees)
- C1-S2-C3: 102.7
- S2-C3-C4: 124.3
- S2-C3-C12: 116.2
- C4-C3-C12: 119.4
- C3-C4-C5: 119.5
- C4-C5-C6: 120.8
- C5-C6-C7: 120.2
- C6-C7-C8: 120.6
- C6-C7-C12: 118.9
- C8-C7-C12: 120.5
- C7-C8-C9: 112.5
- C8-C9-C10: 113.1
- C9-C10-O11: 107.9
- C7-C12-C3: 121.2

CSc1cccc(CCO)c1

bond: length (Å)
- C1-S2: 1.795
- S2-C3: 1.758
- C3:C4: 1.398
- C4:C5: 1.386
- C5:C6: 1.392
- C6:C7: 1.393
- C7-C8: 1.504
- C8-C9: 1.527
- C9-O10: 1.416
- C7:C11: 1.398
- C11:C3: 1.395
- C1-H12: 1.088
- C1-H13: 1.087
- C1-H14: 1.088
- C4-H15: 1.082
- C5-H16: 1.081
- C6-H17: 1.082
- C8-H18: 1.090
- C8-H19: 1.092
- C9-H20: 1.088
- C9-H21: 1.094
- O10-H22: 0.961
- C11-H23: 1.081

angle: value (degrees)
- C1-S2-C3: 102.8
- S2-C3-C4: 116.5
- S2-C3-C11: 124.2
- C4-C3-C11: 119.3
- C3-C4-C5: 119.9
- C4-C5-C6: 120.6
- C5-C6-C7: 120.2
- C6-C7-C8: 120.7
- C6-C7-C11: 119.2
- C8-C7-C11: 120.0
- C7-C8-C9: 111.3
- C8-C9-O10: 112.4
- C7-C11-C3: 120.8

CSc1cccc(CCS)c1

bond: length (Å)
- C1-S2: 1.795
- S2-C3: 1.758
- C3:C4: 1.393
- C4:C5: 1.393
- C5:C6: 1.387
- C6:C7: 1.397
- C7-C8: 1.505
- C8-C9: 1.526
- C9-S10: 1.813
- C7:C11: 1.389
- C11:C3: 1.399
- C1-H12: 1.087
- C1-H13: 1.088
- C1-H14: 1.088
- C4-H15: 1.079
- C5-H16: 1.081
- C6-H17: 1.082
- C8-H18: 1.091
- C8-H19: 1.090
- C9-H20: 1.088
- C9-H21: 1.090
- S10-H22: 1.338
- C11-H23: 1.084

angle: value (degrees)
- C1-S2-C3: 102.7
- S2-C3-C4: 124.4
- S2-C3-C11: 116.3
- C4-C3-C11: 119.3
- C3-C4-C5: 119.6
- C4-C5-C6: 120.8
- C5-C6-C7: 120.1
- C6-C7-C8: 120.5
- C6-C7-C11: 119.0
- C8-C7-C11: 120.5
- C7-C8-C9: 111.1
- C8-C9-S10: 113.6
- C7-C11-C3: 121.2

Cc1cccc(CCC#N)c1

bond: length (Å)
- C1-C2: 1.502
- C2:C3: 1.394
- C3:C4: 1.390
- C4:C5: 1.389
- C5:C6: 1.394
- C6-C7: 1.504
- C7-C8: 1.537
- C8-C9: 1.463
- C9#N10: 1.156
- C6:C11: 1.393
- C11:C2: 1.394
- C1-H12: 1.088
- C1-H13: 1.088
- C1-H14: 1.091
- C3-H15: 1.082
- C4-H16: 1.081
- C5-H17: 1.083
- C7-H18: 1.090
- C7-H19: 1.090
- C8-H20: 1.090
- C8-H21: 1.090
- C11-H22: 1.084

angle: value (degrees)
- C1-C2-C3: 120.9
- C1-C2-C11: 120.6
- C3-C2-C11: 118.5
- C2-C3-C4: 120.7
- C3-C4-C5: 120.1
- C4-C5-C6: 120.2
- C5-C6-C7: 120.3
- C5-C6-C11: 119.0
- C7-C6-C11: 120.6
- C6-C7-C8: 112.2
- C7-C8-C9: 111.9
- C8-C9-N10: 178.3
- C6-C11-C2: 121.5

Cc1cccc(CCCc2ccccc2)c1

bond: length (Å)
- C1-C2: 1.503
- C2:C3: 1.392
- C3:C4: 1.392
- C4:C5: 1.388
- C5:C6: 1.397
- C6-C7: 1.507
- C7-C8: 1.530
- C8-C9: 1.530
- C9-C10: 1.506
- C10:C11: 1.397
- C11:C12: 1.389
- C12:C13: 1.392
- C13:C14: 1.389
- C14:C15: 1.392
- C6:C16: 1.392
- C16:C2: 1.396
- C15:C10: 1.394
- C1-H17: 1.088
- C1-H18: 1.091
- C1-H19: 1.089
- C3-H20: 1.082
- C4-H21: 1.081
- C5-H22: 1.083
- C7-H23: 1.092
- C7-H24: 1.092
- C8-H25: 1.092
- C8-H26: 1.092
- C9-H27: 1.092
- C9-H28: 1.091
- C11-H29: 1.083
- C12-H30: 1.081
- C13-H31: 1.081
- C14-H32: 1.081
- C15-H33: 1.083
- C16-H34: 1.084

angle: value (degrees)
- C1-C2-C3: 121.1
- C1-C2-C16: 120.4
- C3-C2-C16: 118.5
- C2-C3-C4: 120.4
- C3-C4-C5: 120.3
- C4-C5-C6: 120.4
- C5-C6-C7: 120.7
- C5-C6-C16: 118.5
- C7-C6-C16: 120.8
- C6-C7-C8: 113.1
- C7-C8-C9: 113.3
- C8-C9-C10: 113.2
- C9-C10-C11: 120.5
- C9-C10-C15: 121.1